**Computed tautomers (gas phase, 298.15 K, ±1.4 to 3 kJ/mol)**

tautomer A,tautomer B,ΔH (A to B) (kJ/mol),ΔG (A to B) (kJ/mol),B at equilibrium (%)
C=Cc1cccc(C(O)=Cc2ccccc2)c1,C=Cc1cccc(C(=O)Cc2ccccc2)c1,-32.0,-30.9,>99
CCOC(O)=CN=C(C)O,CCOC(=O)CNC(C)=O,-140.0,-141.6,>99
C=C(O)NC=C(O)OCC,CCOC(=O)CNC(C)=O,-216.1,-219.4,>99
CCOC(=O)CN=C(C)O,CCOC(=O)CNC(C)=O,-56.2,-63.9,>99
CCOC(O)=CNC(C)=O,CCOC(=O)CNC(C)=O,-91.0,-97.3,>99
OC(O)=CN=C=S,O=C(O)CN=C=S,-77.9,-78.3,>99
CC#CNC(CF)=C(O)O,CC#CNC(CF)C(=O)O,-82.7,-82.2,>99